Enthalpies of isomers (calculated, isolated molecules, 298.15 K)

C15H23N5O (±1.3 kJ/mol)

| isomer | relative enthalpy (kJ/mol) |
| --- | --- |
| CCc1c(NC(C)=O)cnnc1/N=C/[C@@H]1CCCCNC1 | 0 |
| CCc1c(NC(C)=O)cnnc1/N=C\[C@@H]1CCCCNC1 | 10 |

C12H13F3O (±1.1 kJ/mol)

| isomer | relative enthalpy (kJ/mol) |
| --- | --- |
| CO[C@@H]1CC[C@H]1c1ccc(C(F)(F)F)cc1 | 0 |
| CO[C@@H]1CC[C@@H]1c1ccc(C(F)(F)F)cc1 | 9 |

C8H13F3O2Si (±1 kJ/mol)

| isomer | relative enthalpy (kJ/mol) |
| --- | --- |
| C[Si](C)(C)/C=C/[C@@H](C=O)OC(F)(F)F | 0 |
| C[Si](C)(C)/C=C\[C@@H](C=O)OC(F)(F)F | 11 |

C13H19NO3S2 (±3 kJ/mol)

| isomer | relative enthalpy (kJ/mol) |
| --- | --- |
| CO[C@@H]1CC[C@@H](NS(=O)(=O)c2ccccc2)C[C@H]1S | 0 |
| C#C[C@@H]1CSC[C@@H](NS(=O)(=O)[C@@H]2CC[C@H]3O[C@H]3C2)C1 | 227 |

C9H11N3O2 (±3 kJ/mol)

| isomer | relative enthalpy (kJ/mol) |
| --- | --- |
| O=C(Nc1cccnn1)[C@@H]1CCOC1 | 0 |
| N#Cc1n[nH]cc1[C@@H](O)[C@H]1CCCO1 | 19 |

C15H19NO2 (±1.2 kJ/mol)

| isomer | relative enthalpy (kJ/mol) |
| --- | --- |
| COc1ccc([C@@H]2CCC=C[C@H]2NC(C)=O)cc1 | 0 |
| COc1ccc([C@@H]2CCC=C[C@@H]2NC(C)=O)cc1 | 1 |